# Calculated proton affinities (isolated molecules, 298.15 K, machine-learned potential, ±0.6 kcal/mol)

## COCNC(=O)NCC(=O)OC

ion formed	atom	proton affinity (kcal/mol)
COCNC(=[OH+])NCC(=O)OC	O	220.8

## CN(C)c1ccncc1C(F)(F)F

ion formed	atom	proton affinity (kcal/mol)
CN(C)c1cc[nH+]cc1C(F)(F)F	N	231.6
C[NH+](C)c1ccncc1C(F)(F)F	N	216.0